**Calculated acidities (gas phase, 298.15 K, ±0.5 kcal/mol)**

CP(C)CC=O

ion formed: atom, deprotonation enthalpy (kcal/mol)
CP(C)[CH-]C=O: C, 352.3

CS(=O)(=O)C(=O)CC=O

CS(=O)(=O)C(=O)[CH-]C=O: C, 316.5
[CH2-]S(=O)(=O)C(=O)CC=O: C, 348.4

CS(=O)(=O)C(=O)Cc1ccc(C(F)(F)F)cc1

CS(=O)(=O)C(=O)[CH-]c1ccc(C(F)(F)F)cc1: C, 319.8
[CH2-]S(=O)(=O)C(=O)Cc1ccc(C(F)(F)F)cc1: C, 350.7

CS(=O)(=O)CC(=O)Br

[CH2-]S(=O)(=O)CC(=O)Br: C, 351.8